# Isomers (computed, isolated molecules, 298.15 K)

## C9H11N3O5 (±3 kJ/mol)

isomer: enthalpy above the lowest of these (kJ/mol)
C=C[C@@H]1C[C@H](COc2nnc([N+](=O)[O-])o2)CO1: 502
CCOc1[nH]nc2c1C[C@@]2(C(=O)OC)[N+](=O)[O-]: 488
C[C@@H](O)[C@@]1(C(=O)[N+](=O)[O-])CCc2onnc2C1: 403
O=C(O)[C@@H]1C[C@@H]([C@@H](O)[N@@]2C[C@@H]2O)c2onnc21: 250
CC(C)CC(=O)OC(=O)n1nncc1C(=O)O: 0

## C6H13NO2Si (±0.8 kJ/mol)

CN(C)COC(=O)/C=C/[SiH3]: 2
CN(C)COC(=O)/C=C\[SiH3]: 0